Relaxed molecules: calculated positions (Å); atoms in the order of the SMILES, hydrogens last

atom	x (Å)	y (Å)	z (Å)
C1	2.059	-0.581	-0.901
C2	1.568	0.841	-1.126
C3	0.113	0.894	-1.595
C4	-0.824	0.262	-0.608
N5	-1.610	-0.722	-0.771
O6	-0.733	0.882	0.590
C7	-1.569	0.385	1.626
C8	-1.006	-0.880	2.228
F9	0.240	-0.647	2.712
F10	-1.795	-1.225	3.279
H11	3.100	-0.588	-0.585
H12	1.476	-1.079	-0.126
H13	1.980	-1.173	-1.814
H14	1.663	1.417	-0.207
H15	2.186	1.335	-1.878
H16	-0.191	1.932	-1.736
H17	0.003	0.378	-2.549
H18	-1.553	-1.056	-1.725
H19	-1.583	1.153	2.394
H20	-2.571	0.186	1.256
H21	-0.957	-1.714	1.535

Bonds of each atom but hydrogen, with their lengths:
C1: C2 1.521, H11 1.088, H12 1.090, H13 1.091
C2: C1 1.521, C3 1.530, H14 1.089, H15 1.092
C3: C2 1.530, C4 1.501, H16 1.091, H17 1.090
C4: C3 1.501, N5 1.270, O6 1.352
N5: C4 1.270, H18 1.012
O6: C4 1.352, C7 1.421
C7: O6 1.421, C8 1.510, H19 1.086, H20 1.087
C8: C7 1.510, F9 1.357, F10 1.359, H21 1.085
F9: C8 1.357
F10: C8 1.359

Double bond: C4=N5

SMILES: CCCC(=N)OCC(F)F


atom	x (Å)	y (Å)	z (Å)
C1	1.679	-1.791	-2.135
C2	0.396	-0.969	-2.232
C3	0.714	0.491	-2.554
C4	-0.420	-1.083	-0.966
C5	-1.678	-1.681	-0.966
C6	-2.414	-1.793	0.212
C7	-1.902	-1.297	1.401
C8	-0.655	-0.662	1.417
C9	-0.167	-0.124	2.694
C10	0.532	0.989	2.958
S11	1.058	2.269	1.863
C12	-0.389	2.720	0.957
O13	1.398	3.371	2.714
O14	2.031	1.772	0.930
C15	0.083	-0.582	0.236
H16	2.241	-1.734	-3.068
H17	1.463	-2.838	-1.926
H18	2.317	-1.412	-1.337
H19	-0.211	-1.376	-3.046
H20	1.257	0.563	-3.497
H21	-0.198	1.082	-2.638
H22	1.336	0.932	-1.774
H23	-2.080	-2.071	-1.891
H24	-3.383	-2.270	0.199
H25	-2.471	-1.386	2.318
H26	-0.448	-0.705	3.567
H27	0.802	1.239	3.975
H28	-1.136	3.086	1.655
H29	-0.752	1.867	0.390
H30	-0.066	3.515	0.287
H31	1.061	-0.123	0.259

Bonds of each atom but hydrogen, with their lengths:
C1: C2 1.527, H16 1.091, H17 1.089, H18 1.090
C2: C1 1.527, C3 1.529, C4 1.510, H19 1.094
C3: C2 1.529, H20 1.091, H21 1.090, H22 1.091
C4: C2 1.510, C5 1.393, C15 1.396
C5: C4 1.393, C6 1.394, H23 1.081
C6: C5 1.394, C7 1.386, H24 1.080
C7: C6 1.386, C8 1.399, H25 1.083
C8: C7 1.399, C9 1.469, C15 1.395
C9: C8 1.469, C10 1.341, H26 1.086
C10: C9 1.341, S11 1.765, H27 1.082
S11: C10 1.765, C12 1.766, O13 1.433, O14 1.437
C12: S11 1.766, H28 1.086, H29 1.087, H30 1.089
O13: S11 1.433
O14: S11 1.437
C15: C4 1.396, C8 1.395, H31 1.081

Double bonds: C9=C10, S11=O13, S11=O14
Aromatic bonds: C4:C5, C4:C15, C5:C6, C6:C7, C7:C8, C8:C15

SMILES: CC(C)c1cccc(/C=C\S(C)(=O)=O)c1


atom	x (Å)	y (Å)	z (Å)
C1	1.755	-0.137	1.453
C2	0.454	0.048	1.209
C3	-0.143	-0.023	-0.162
O4	0.876	-0.263	-1.104
C5	0.463	-0.335	-2.405
C6	-0.790	-0.257	-2.860
N7	-1.141	-0.477	-4.212
C8	-0.526	0.342	2.289
C9	-0.054	0.439	3.716
O10	-1.699	0.500	2.002
H11	2.439	-0.348	0.645
H12	2.151	-0.079	2.455
H13	-0.894	-0.818	-0.198
H14	-0.661	0.914	-0.388
H15	1.302	-0.499	-3.066
H16	-1.630	-0.100	-2.201
H17	-0.332	-0.531	-4.813
H18	-1.760	0.238	-4.563
H19	0.697	1.222	3.820
H20	0.399	-0.499	4.035
H21	-0.907	0.665	4.347

Bonds of each atom but hydrogen, with their lengths:
C1: C2 1.337, H11 1.079, H12 1.079
C2: C1 1.337, C3 1.497, C8 1.488
C3: C2 1.497, O4 1.408, H13 1.094, H14 1.094
O4: C3 1.408, C5 1.367
C5: O4 1.367, C6 1.335, H15 1.081
C6: C5 1.335, N7 1.414, H16 1.079
N7: C6 1.414, H17 1.009, H18 1.009
C8: C2 1.488, C9 1.506, O10 1.218
C9: C8 1.506, H19 1.090, H20 1.089, H21 1.085
O10: C8 1.218

Double bonds: C1=C2, C5=C6, C8=O10

SMILES: C=C(CO/C=C/N)C(C)=O


atom	x (Å)	y (Å)	z (Å)
O1	-0.375	1.968	3.966
C2	-0.254	2.500	2.894
C3	-0.715	1.861	1.598
Cl4	-1.520	3.152	0.647
C5	-1.617	0.667	1.810
C6	-2.023	-0.033	0.512
C7	-0.833	-0.484	-0.291
C8	-0.446	0.199	-1.442
C9	0.679	-0.193	-2.159
C10	1.429	-1.277	-1.724
C11	2.670	-1.669	-2.467
F12	2.561	-1.435	-3.780
F13	3.740	-0.981	-2.040
F14	2.959	-2.965	-2.314
C15	1.059	-1.970	-0.575
C16	-0.066	-1.572	0.132
H17	0.211	3.493	2.785
H18	0.171	1.590	1.019
H19	-2.503	0.984	2.361
H20	-1.074	-0.026	2.455
H21	-2.642	-0.894	0.766
H22	-2.634	0.639	-0.090
H23	-1.031	1.043	-1.781
H24	0.967	0.338	-3.056
H25	1.641	-2.818	-0.246
H26	-0.357	-2.118	1.021

Bonds of each atom but hydrogen, with their lengths:
O1: C2 1.203
C2: O1 1.203, C3 1.517, H17 1.102
C3: C2 1.517, Cl4 1.794, C5 1.511, H18 1.093
Cl4: C3 1.794
C5: C3 1.511, C6 1.530, H19 1.090, H20 1.091
C6: C5 1.530, C7 1.505, H21 1.090, H22 1.090
C7: C6 1.505, C8 1.393, C16 1.397
C8: C7 1.393, C9 1.390, H23 1.081
C9: C8 1.390, C10 1.388, H24 1.081
C10: C9 1.388, C11 1.499, C15 1.392
C11: C10 1.499, F12 1.338, F13 1.342, F14 1.337
F12: C11 1.338
F13: C11 1.342
F14: C11 1.337
C15: C10 1.392, C16 1.387, H25 1.080
C16: C7 1.397, C15 1.387, H26 1.083

Double bond: O1=C2
Aromatic bonds: C7:C8, C7:C16, C8:C9, C9:C10, C10:C15, C15:C16

SMILES: O=C[C@H](Cl)CCc1ccc(C(F)(F)F)cc1


atom	x (Å)	y (Å)	z (Å)
C1	-2.411	-0.129	-1.953
C2	-2.041	0.435	-0.952
C3	-1.551	1.107	0.252
C4	-0.055	1.425	0.210
C5	0.848	0.204	0.094
O6	0.831	-0.384	-1.177
O7	2.173	0.590	0.304
O8	0.432	-0.681	1.084
C9	1.216	-1.860	1.196
H10	-2.763	-0.615	-2.829
H11	-2.105	2.036	0.378
H12	-1.759	0.478	1.115
H13	0.181	2.084	-0.624
H14	0.221	1.930	1.133
H15	-0.087	-0.476	-1.460
H16	2.657	0.348	-0.488
H17	2.241	-1.617	1.474
H18	0.757	-2.451	1.981
H19	1.213	-2.423	0.264

Bonds of each atom but hydrogen, with their lengths:
C1: C2 1.207, H10 1.062
C2: C1 1.207, C3 1.463
C3: C2 1.463, C4 1.530, H11 1.089, H12 1.088
C4: C3 1.530, C5 1.523, H13 1.089, H14 1.088
C5: C4 1.523, O6 1.401, O7 1.396, O8 1.392
O6: C5 1.401, H15 0.965
O7: C5 1.396, H16 0.959
O8: C5 1.392, C9 1.420
C9: O8 1.420, H17 1.089, H18 1.085, H19 1.089

Triple bond: C1#C2

SMILES: C#CCCC(O)(O)OC


atom	x (Å)	y (Å)	z (Å)
C1	-2.014	-5.675	0.375
C2	-1.763	-4.536	1.022
C3	-0.541	-3.716	0.882
C4	0.420	-3.912	-0.246
C5	-0.466	-2.689	-0.239
C6	0.112	-1.366	0.028
C7	-0.341	-0.232	-0.522
C8	0.177	1.120	-0.303
C9	-0.457	2.198	-0.916
C10	-0.020	3.512	-0.745
C11	1.085	3.760	0.060
O12	1.603	4.994	0.303
C13	0.952	6.089	-0.312
C14	1.739	2.693	0.684
C15	1.292	1.400	0.503
H16	-2.950	-6.197	0.512
H17	-1.294	-6.116	-0.300
H18	-2.513	-4.145	1.700
H19	-0.113	-3.374	1.816
H20	0.204	-4.673	-0.979
H21	1.470	-3.761	-0.042
H22	-1.298	-2.709	-0.931
H23	0.949	-1.343	0.719
H24	-1.183	-0.298	-1.205
H25	-1.319	2.013	-1.545
H26	-0.545	4.313	-1.241
H27	0.980	6.005	-1.400
H28	1.500	6.974	-0.002
H29	-0.084	6.168	0.020
H30	2.597	2.907	1.305
H31	1.820	0.595	0.995

Bonds of each atom but hydrogen, with their lengths:
C1: C2 1.334, H16 1.080, H17 1.081
C2: C1 1.334, C3 1.478, H18 1.084
C3: C2 1.478, C4 1.495, C5 1.522, H19 1.083
C4: C3 1.495, C5 1.510, H20 1.078, H21 1.080
C5: C3 1.522, C4 1.510, C6 1.468, H22 1.082
C6: C5 1.468, C7 1.339, H23 1.086
C7: C6 1.339, C8 1.464, H24 1.086
C8: C7 1.464, C9 1.393, C15 1.404
C9: C8 1.393, C10 1.395, H25 1.083
C10: C9 1.395, C11 1.389, H26 1.079
C11: C10 1.389, O12 1.360, C14 1.398
O12: C11 1.360, C13 1.415
C13: O12 1.415, H27 1.092, H28 1.086, H29 1.091
C14: C11 1.398, C15 1.380, H30 1.081
C15: C8 1.404, C14 1.380, H31 1.081

Double bonds: C1=C2, C6=C7
Aromatic bonds: C8:C9, C8:C15, C9:C10, C10:C11, C11:C14, C14:C15

SMILES: C=C[C@H]1C[C@@H]1/C=C/c1ccc(OC)cc1